## Calculated reaction energies (isolated molecules, 298.15 K, ±0.7 kcal/mol)

reaction: type, heat of reaction (kcal/mol), Gibbs energy of reaction (kcal/mol)
- C=CCNC(=O)CC(N)=O + Cl ⇌ NC(=O)CC(=O)NCCCCl: addition of hydrogen chloride to the C=C bond, -16.2, -5.5
- C=CCNC(=O)CC(N)=O + BrBr ⇌ NC(=O)CC(=O)NCC(Br)CBr: addition of bromine to the C=C bond, -29.7, -17.9
- C=CCNC(=O)CC(N)=O + C ⇌ C=CCNC=O + CCC(N)=O: exchange of groups with methane, 10.7, 7.0
- C=CCNC(=O)CC(N)=O + Br ⇌ NC(=O)CC(=O)NCCCBr: addition of hydrogen bromide to the C=C bond, -18.2, -7.3
- Fc1ccc(C2COOO2)cc1 + ClCl ⇌ Fc1ccc(C2COOO2)c(Cl)c1 + Cl: chlorination of the aromatic ring, -28.2, -27.5
- Fc1ccc(C2COOO2)cc1 + O[N+](=O)[O-] ⇌ O=[N+]([O-])c1cc(C2COOO2)ccc1F + O: nitration of the aromatic ring with nitric acid, -22.3, -20.7
- Fc1ccc(C2COOO2)cc1 + O[N+](=O)[O-] ⇌ O=[N+]([O-])c1cc(F)ccc1C1COOO1 + O: nitration of the aromatic ring with nitric acid, -27.0, -24.9
- Fc1ccc(C2COOO2)cc1 + ClCl ⇌ Fc1ccc(C2(Cl)COOO2)cc1 + Cl: chlorination of a saturated carbon, -29.9, -28.8
- Nc1ccc(C(O)C=CC(=O)C(F)(F)F)cc1 + [H][H] ⇌ Nc1ccc(C(O)CCC(=O)C(F)(F)F)cc1: hydrogenation of the C=C bond, -29.0, -20.2
- Nc1ccc(C(O)C=CC(=O)C(F)(F)F)cc1 + Cl ⇌ Nc1ccc(C(O)CC(Cl)C(=O)C(F)(F)F)cc1: addition of hydrogen chloride to the C=C bond, -9.7, 1.3
- Nc1ccc(C(O)C=CC(=O)C(F)(F)F)cc1 + CO ⇌ COC(O)(C=CC(O)c1ccc(N)cc1)C(F)(F)F: addition of methanol to the carbonyl group, -11.8, 1.5
- Nc1ccc(C(O)C=CC(=O)C(F)(F)F)cc1 + CN ⇌ CN=C(C=CC(O)c1ccc(N)cc1)C(F)(F)F + O: imine formation with methylamine, -2.3, -0.5
- COCCc1cccc([N+](=O)[O-])c1 + ClCl ⇌ COCCc1cccc([N+](=O)[O-])c1Cl + Cl: chlorination of the aromatic ring, -22.6, -22.0
- COCCc1cccc([N+](=O)[O-])c1 + O[N+](=O)[O-] ⇌ COCCc1ccc([N+](=O)[O-])c([N+](=O)[O-])c1 + O: nitration of the aromatic ring with nitric acid, -19.8, -18.3
- COCCc1cccc([N+](=O)[O-])c1 + C ⇌ CCc1cccc([N+](=O)[O-])c1 + COC: exchange of groups with methane, 5.9, 4.0
- COCCc1cccc([N+](=O)[O-])c1 + ClCl ⇌ O=[N+]([O-])c1cccc(CCOCCl)c1 + Cl: chlorination of a saturated carbon, -31.9, -31.0
- COc1ccc(NC(Cl)C(=O)O)cc1 + C ⇌ COc1ccc(NC(C)Cl)cc1 + O=CO: exchange of groups with methane, 4.1, 2.0
- COc1ccc(NC(Cl)C(=O)O)cc1 ⇌ COc1ccc(NCCl)cc1 + O=C=O: loss of carbon dioxide, -8.2, -19.2
- COc1ccc(NC(Cl)C(=O)O)cc1 + ClCl ⇌ O=C(O)C(Cl)Nc1ccc(OCCl)cc1 + Cl: chlorination of a saturated carbon, -30.1, -29.3
- COc1ccc(NC(Cl)C(=O)O)cc1 + ClCl ⇌ COc1ccc(NC(Cl)C(=O)O)cc1Cl + Cl: chlorination of the aromatic ring, -26.0, -25.7
- c1ccc(NCc2cnccn2)nc1 + ClCl ⇌ Clc1cncc(CNc2ccccn2)n1 + Cl: chlorination of the aromatic ring, -30.4, -29.6
- c1ccc(NCc2cnccn2)nc1 + ClCl ⇌ Clc1cccnc1NCc1cnccn1 + Cl: chlorination of the aromatic ring, -29.7, -28.9
- c1ccc(NCc2cnccn2)nc1 + O[N+](=O)[O-] ⇌ O=[N+]([O-])c1ccnc(NCc2cnccn2)c1 + O: nitration of the aromatic ring with nitric acid, -29.4, -28.4
- CC(=O)CCC(C)O ⇌ CC(=O)CCC(C)=O + [H][H]: loss of hydrogen from the alcohol, 12.3, 2.9
- CC(=O)CCC(C)O + O ⇌ CC(O)CCC(C)(O)O: hydration of the carbonyl group, -6.7, 6.1
- CC(=O)CCC(C)O ⇌ CC=CCC(C)=O + O: loss of water, 11.8, -0.7
- CC(=O)CCC(C)O + CN ⇌ CN=C(C)CCC(C)O + O: imine formation with methylamine, 1.6, 2.8
- C=CN1C=CC=CC1 + BrBr ⇌ C=CN1CC=CC(Br)C1Br: addition of bromine to the C=C bond, -25.6, -14.0
- C=CN1C=CC=CC1 + Cl ⇌ CC(Cl)N1C=CC=CC1: addition of hydrogen chloride to the C=C bond, -13.9, -3.0
- C=CN1C=CC=CC1 + O ⇌ OCCN1C=CC=CC1: addition of water to the C=C bond, -3.2, 8.1
- C=CN1C=CC=CC1 + Br ⇌ C=CN1CC=CC(Br)C1: addition of hydrogen bromide to the C=C bond, -8.5, 2.8
- CC(=O)c1cnc(N(C)C)cn1 + ClCl ⇌ CC(=O)c1cnc(N(C)C)c(Cl)n1 + Cl: chlorination of the aromatic ring, -26.3, -25.2
- CC(=O)c1cnc(N(C)C)cn1 + O[N+](=O)[O-] ⇌ CC(=O)c1ncc(N(C)C)nc1[N+](=O)[O-] + O: nitration of the aromatic ring with nitric acid, -23.2, -21.9
- CC(=O)c1cnc(N(C)C)cn1 + ClCl ⇌ CC(=O)c1ncc(N(C)C)nc1Cl + Cl: chlorination of the aromatic ring, -25.9, -25.2
- CC(=O)c1cnc(N(C)C)cn1 + O ⇌ CN(C)c1cnc(C(C)(O)O)cn1: hydration of the carbonyl group, -2.8, 9.4
- CP(C)C1CCOC1=O + ClCl ⇌ CP(CCl)C1CCOC1=O + Cl: chlorination of a saturated carbon, -27.1, -26.7
- CP(C)C1CCOC1=O + ClCl ⇌ CP(C)C1CC(Cl)OC1=O + Cl: chlorination of a saturated carbon, -31.2, -30.7
- O=Cc1ccc(Br)cn1 + C#N ⇌ N#CC(O)c1ccc(Br)cn1: addition of hydrogen cyanide to the carbonyl group, -11.6, -0.5
- O=Cc1ccc(Br)cn1 + O[N+](=O)[O-] ⇌ O=Cc1ccc(Br)c([N+](=O)[O-])n1 + O: nitration of the aromatic ring with nitric acid, -22.1, -21.0
- O=Cc1ccc(Br)cn1 + O[N+](=O)[O-] ⇌ O=Cc1cc([N+](=O)[O-])c(Br)cn1 + O: nitration of the aromatic ring with nitric acid, -20.4, -19.2
- O=Cc1ccc(Br)cn1 + CN ⇌ CN=Cc1ccc(Br)cn1 + O: imine formation with methylamine, -6.7, -5.4
- C#CCC(C=C)C(=O)O + CN ⇌ C#CCC(C=C)C(=O)NC + O: condensation of the acid with methylamine, -7.9, -6.9
- C#CCC(C=C)C(=O)O + O ⇌ C#CCC(CCO)C(=O)O: addition of water to the C=C bond, -9.7, 2.1
- C#CCC(C=C)C(=O)O + C=CC=C ⇌ C#CCC(C(=O)O)C1CC=CCC1: Diels-Alder reaction with 1,3-butadiene, -40.2, -24.8
- C#CCC(C=C)C(=O)O + Br ⇌ C#CCC(CCBr)C(=O)O: addition of hydrogen bromide to the C=C bond, -17.4, -6.3